Proton affinities, computed (isolated molecules, 298.15 K, from a machine-learned potential, ±2 kJ/mol):

**COCN(C)C(=O)CF**

ion formed,atom,proton affinity (kJ/mol)
COCN(C)C(=[OH+])CF,O,893

**CC(=O)NN1CC(OC(C)=O)CC1=O**

ion formed,atom,proton affinity (kJ/mol)
CC(=O)OC1CC(=O)N(NC(C)=[OH+])C1,O,916
CC(=O)NN1CC(OC(C)=O)CC1=[OH+],O,906
CC(=O)NN1CC(OC(C)=[OH+])CC1=O,O,851

**C=NCC1CO1**

ion formed,atom,proton affinity (kJ/mol)
C=[NH+]CC1CO1,N,909

**CC(=O)Cc1cc[nH]n1**

ion formed,atom,proton affinity (kJ/mol)
CC(=O)Cc1cc[nH][nH+]1,N,939

**NCc1[nH]cnc1C#CCC(=O)NCO**

ion formed,atom,proton affinity (kJ/mol)
NCc1[nH]c[nH+]c1C#CCC(=O)NCO,N,971
[NH3+]Cc1[nH]cnc1C#CCC(=O)NCO,N,966